## Calculated geometry of NC/C=C(/O)CB(O)O, C4H10BNO3 (isolated molecules, Å, at the energy minimum)

19
C4H10BNO3
H 1.807 1.341 1.374
H -2.180 -0.704 1.996
H 1.077 -3.415 -1.407
H 0.048 2.879 0.654
H -1.068 1.196 1.973
C -0.904 -0.744 -0.925
H -0.718 0.082 -1.614
C 0.169 1.867 0.260
N 1.564 1.389 0.392
H 2.204 2.050 -0.033
O 0.238 -2.949 -1.422
H -1.767 -1.297 -1.290
C -0.777 0.945 0.959
O 1.601 -1.270 -0.517
C -1.224 -0.202 0.427
B 0.384 -1.682 -0.934
H -0.052 1.911 -0.806
H 1.630 -0.339 -0.203
O -2.033 -1.059 1.115

Rotational constants (GHz): 1.956, 1.278, 0.866